**Conformers (computed, isolated molecules, atoms numbered as in the SMILES, hydrogens last, machine-learned potential, ±0.4 kJ/mol)**

O[C@@H]1CCC[C@@H]1Cl

conformer	shape	ΔE (kJ/mol)
1	H8-O1-C2-C3 69°	0.00
2	H8-O1-C2-C3 -69°	13.35
3	H8-O1-C2-C3 -51°	13.61

O[C@@H]1CCC[C@H]1Cl

conformer	shape	ΔE (kJ/mol)
1	H8-O1-C2-C3 179°	0.00
2	H8-O1-C2-C3 -57°	1.39
3	H8-O1-C2-C3 37°	4.73
4	H8-O1-C2-C3 54°	10.65

CC[Si](C)(C)c1cccc(S(C)(=O)=O)c1

conformer	shape	ΔE (kJ/mol)
1	C1-C2-Si3-C4 59°; C2-Si3-C6-C7 117°; C9-C10-S11-C12 91°	0.00
2	C1-C2-Si3-C4 -59°; C2-Si3-C6-C7 -134°; C9-C10-S11-C12 89°	0.29
3	C1-C2-Si3-C4 -59°; C2-Si3-C6-C7 53°; C9-C10-S11-C12 90°	0.33
4	C1-C2-Si3-C4 -58°; C2-Si3-C6-C7 35°; C9-C10-S11-C12 88°	1.11
5	C1-C2-Si3-C4 61°; C2-Si3-C6-C7 -83°; C9-C10-S11-C12 -92°	1.91

O=C(c1ccccc1B(O)O)n1ccnc1

conformer	shape	ΔE (kJ/mol)
1	O1-C2-C3-C4 -53°; C7-C8-B9-O10 -34°; C8-B9-O10-H21 -7°; C8-B9-O11-H22 178°; O1-C2-N12-C13 -13°	0.00
2	O1-C2-C3-C4 54°; C7-C8-B9-O10 -153°; C8-B9-O10-H21 -178°; C8-B9-O11-H22 -178°; O1-C2-N12-C13 12°	5.61
3	O1-C2-C3-C4 51°; C7-C8-B9-O10 29°; C8-B9-O10-H21 -177°; C8-B9-O11-H22 -177°; O1-C2-N12-C13 -167°	6.68
4	O1-C2-C3-C4 -115°; C7-C8-B9-O10 29°; C8-B9-O10-H21 -176°; C8-B9-O11-H22 -177°; O1-C2-N12-C13 5°	8.06

NC(=O)[C@@H]1CC[C@@H](c2ccncc2)C1

conformer	shape	ΔE (kJ/mol)
1	H15-N1-C2-O3 2°; N1-C2-C4-C5 -143°; C6-C7-C8-C9 59°	0.00
2	H15-N1-C2-O3 178°; N1-C2-C4-C5 -94°; C6-C7-C8-C9 -124°	0.43
3	H15-N1-C2-O3 -178°; N1-C2-C4-C5 -157°; C6-C7-C8-C9 59°	1.98
4	H15-N1-C2-O3 -1°; N1-C2-C4-C5 -87°; C6-C7-C8-C9 51°	2.48

NC(=O)[C@@H]1CC[C@H](c2ccncc2)C1

conformer	shape	ΔE (kJ/mol)
1	H15-N1-C2-O3 178°; N1-C2-C4-C5 -92°; C6-C7-C8-C9 116°	0.00
2	H15-N1-C2-O3 178°; N1-C2-C4-C5 -107°; C6-C7-C8-C9 91°	3.29